Enthalpies of homolysis (calculated, gas phase, 298.15 K, some bonds left out, ±0.5 kcal/mol)

CC(O)=CCl

| bond | radicals formed | enthalpy of homolysis (kcal/mol) |
| --- | --- | --- |
| C-H | [CH2]C(O)=CCl + hydrogen atom, [H] | 89.6 |
| C-Cl | [CH]=C(C)O + chlorine atom, [Cl] | 98.7 |
| C-C | methyl radical, [CH3] + O[C]=CCl | 106.6 |
| C-O | C[C]=CCl + hydroxyl radical, [OH] | 110.9 |
| C-H | CC(O)=[C]Cl + hydrogen atom, [H] | 114.1 |

C=COC(C=C)B(O)O

| bond | radicals formed | enthalpy of homolysis (kcal/mol) |
| --- | --- | --- |
| C-O | C=C[O] + C=C[CH]B(O)O | 47.5 |
| C-H | C=CO[C](C=C)B(O)O + hydrogen atom, [H] | 79.5 |
| C-B | C=C[CH]OC=C + O[B]O | 86.4 |
| C-C | C=CO[CH]B(O)O + vinyl radical, [CH]=C | 90.2 |
| C-O | vinyl radical, [CH]=C + C=CC([O])B(O)O | 97.2 |
| C-H | C=[C]C(OC=C)B(O)O + hydrogen atom, [H] | 109.2 |
| C-H | C=[C]OC(C=C)B(O)O + hydrogen atom, [H] | 110.0 |
| C-H | [CH]=CC(OC=C)B(O)O + hydrogen atom, [H] | 112.1 |
| C-H | [CH]=COC(C=C)B(O)O + hydrogen atom, [H] | 113.9 |
| O-H | C=COC(C=C)B([O])O + hydrogen atom, [H] | 118.3 |
| B-O | C=COC([B]O)C=C + hydroxyl radical, [OH] | 153.2 |

NCCOCC1CC1

| bond | radicals formed | enthalpy of homolysis (kcal/mol) |
| --- | --- | --- |
| C-C | [CH2]N + [CH2]OCC1CC1 | 80.4 |
| C-O | NCC[O] + [CH2]C1CC1 | 83.4 |
| C-O | [CH2]CN + [O]CC1CC1 | 86.6 |
| C-N | amino radical, [NH2] + [CH2]COCC1CC1 | 87.2 |
| C-H | N[CH]COCC1CC1 + hydrogen atom, [H] | 92.2 |
| C-H | NCCO[CH]C1CC1 + hydrogen atom, [H] | 93.7 |
| C-H | NC[CH]OCC1CC1 + hydrogen atom, [H] | 95.6 |
| C-C | [CH2]OCCN + [CH]1CC1 | 95.8 |
| N-H | [NH]CCOCC1CC1 + hydrogen atom, [H] | 100.6 |
| C-H | NCCOC[C]1CC1 + hydrogen atom, [H] | 107.6 |
| C-H | NCCOCC1[CH]C1 + hydrogen atom, [H] | 108.9 |

C=C(C)C(C)(N)C#N

| bond | radicals formed | enthalpy of homolysis (kcal/mol) |
| --- | --- | --- |
| C-C | C=C(C)[C](N)C#N + methyl radical, [CH3] | 65.0 |
| C-N | C=C(C)[C](C)C#N + amino radical, [NH2] | 66.6 |
| C-C | C=[C]C + C[C](N)C#N | 81.3 |
| C-H | [CH2]C(=C)C(C)(N)C#N + hydrogen atom, [H] | 88.7 |
| C-C | C=C(C)[C](C)N + [C]#N | 98.5 |
| C-C | C=[C]C(C)(N)C#N + methyl radical, [CH3] | 101.4 |
| N-H | C=C(C)C(C)([NH])C#N + hydrogen atom, [H] | 103.3 |
| C-H | [CH2]C(N)(C#N)C(=C)C + hydrogen atom, [H] | 103.3 |
| C-H | [CH]=C(C)C(C)(N)C#N + hydrogen atom, [H] | 112.2 |

N#CC(N)CB(O)O

| bond | radicals formed | enthalpy of homolysis (kcal/mol) |
| --- | --- | --- |
| C-C | N#C[CH]N + [CH2]B(O)O | 70.4 |
| C-N | N#C[CH]CB(O)O + amino radical, [NH2] | 76.5 |
| C-H | N#C[C](N)CB(O)O + hydrogen atom, [H] | 81.6 |
| C-H | N#CC(N)[CH]B(O)O + hydrogen atom, [H] | 96.8 |
| N-H | N#CC([NH])CB(O)O + hydrogen atom, [H] | 103.1 |
| C-B | [CH2]C(N)C#N + O[B]O | 105.6 |
| C-C | [C]#N + N[CH]CB(O)O | 109.8 |
| O-H | N#CC(N)CB([O])O + hydrogen atom, [H] | 113.0 |
| B-O | N#CC(N)C[B]O + hydroxyl radical, [OH] | 149.3 |

CC(=O)N1CCOC1

| bond | radicals formed | enthalpy of homolysis (kcal/mol) |
| --- | --- | --- |
| C-N | acetyl radical, C[C]=O + C1COC[N]1 | 86.7 |
| C-C | methyl radical, [CH3] + O=[C]N1CCOC1 | 88.0 |
| C-H | CC(=O)N1[CH]OCC1 + hydrogen atom, [H] | 90.6 |
| C-H | CC(=O)N1[CH]COC1 + hydrogen atom, [H] | 92.5 |
| C-H | CC(=O)N1C[CH]OC1 + hydrogen atom, [H] | 95.6 |
| C-H | [CH2]C(=O)N1CCOC1 + hydrogen atom, [H] | 98.6 |

C=CCC(N)CCN

| bond | radicals formed | enthalpy of homolysis (kcal/mol) |
| --- | --- | --- |
| C-C | allyl radical, [CH2]C=C + N[CH]CCN | 68.7 |
| C-C | C=CC[CH]N + [CH2]CN | 82.5 |
| C-C | [CH2]C(N)CC=C + [CH2]N | 83.2 |
| C-N | [CH2]CC(N)CC=C + amino radical, [NH2] | 85.0 |
| C-H | C=C[CH]C(N)CCN + hydrogen atom, [H] | 85.7 |
| C-N | C=CC[CH]CCN + amino radical, [NH2] | 87.1 |
| C-H | C=CCC(N)C[CH]N + hydrogen atom, [H] | 89.7 |
| C-H | C=CC[C](N)CCN + hydrogen atom, [H] | 89.9 |
| N-H | C=CCC([NH])CCN + hydrogen atom, [H] | 99.8 |
| N-H | C=CCC(N)CC[NH] + hydrogen atom, [H] | 99.9 |
| C-H | C=CCC(N)[CH]CN + hydrogen atom, [H] | 100.5 |
| C-C | vinyl radical, [CH]=C + [CH2]C(N)CCN | 100.9 |
| C-H | C=[C]CC(N)CCN + hydrogen atom, [H] | 107.7 |
| C-H | [CH]=CCC(N)CCN + hydrogen atom, [H] | 110.8 |

C#CC(N)C(=O)OCS

| bond | radicals formed | enthalpy of homolysis (kcal/mol) |
| --- | --- | --- |
| C-N | C#C[CH]C(=O)OCS + amino radical, [NH2] | 70.1 |
| C-C | C#C[CH]N + O=[C]OCS | 73.1 |
| C-H | C#C[C](N)C(=O)OCS + hydrogen atom, [H] | 73.4 |
| C-S | C#CC(N)C(=O)O[CH2] + sulfanyl radical, [SH] | 74.8 |
| S-H | C#CC(N)C(=O)OC[S] + hydrogen atom, [H] | 87.9 |
| C-H | C#CC(N)C(=O)O[CH]S + hydrogen atom, [H] | 97.2 |
| C-O | C#CC(N)[C]=O + [O]CS | 99.0 |
| C-C | [C]#C + N[CH]C(=O)OCS | 100.9 |
| N-H | C#CC([NH])C(=O)OCS + hydrogen atom, [H] | 103.0 |
| C-H | [C]#CC(N)C(=O)OCS + hydrogen atom, [H] | 133.2 |